**Vibrations, computed (gas phase, harmonic)**

COc1nc(B(O)O)ns1, C3H5BN2O3S

Vibrational wavenumbers, cm⁻¹: 61, 83, 119, 148, 193, 230, 304, 305, 387, 500, 512, 566, 588, 598, 639, 662, 730, 753, 809, 930, 1019, 1066, 1087, 1183, 1186, 1252, 1298, 1374, 1461, 1481, 1506, 1509, 1512, 1567, 3035, 3110, 3181, 3810, 3861
Zero-point energy: 63.8 kcal/mol
Entropy at 298.15 K (vibrations below 60 cm^-1 counted as 60): 409.9 J/(mol K)
Rotational constants (GHz): 2.860, 0.676, 0.549

O=C(NC(=O)c1cncc2cccnc12)c1ccc2sncc2c1, C17H10N4O2S

Vibrational wavenumbers, cm⁻¹: 18, 26, 30, 76, 88, 109, 118, 147, 171, 177, 219, 226, 267, 273, 315, 369, 371, 401, 428, 448, 459, 485, 518, 524, 525, 548, 554, 585, 615, 649, 666, 673, 708, 733, 747, 756, 767, 807, 814, 822, 825, 831, 846, 868, 891, 926, 935, 938, 940, 977, 984, 1002, 1009, 1054, 1063, 1082, 1104, 1129, 1155, 1185, 1207, 1226, 1239, 1270, 1273, 1300, 1302, 1330, 1337, 1372, 1396, 1410, 1437, 1444, 1460, 1488, 1527, 1531, 1561, 1594, 1616, 1623, 1652, 1658, 1739, 1763, 3151, 3176, 3186, 3196, 3198, 3201, 3214, 3214, 3218, 3371
Zero-point energy: 152.8 kcal/mol
Entropy at 298.15 K (vibrations below 60 cm^-1 counted as 60): 576.1 J/(mol K)
Rotational constants (GHz): 0.681, 0.094, 0.085

c1ccc(Cc2cnc3c(n2)SCNC3)cc1, C13H13N3S

Vibrational wavenumbers, cm⁻¹: 15, 29, 38, 68, 99, 177, 193, 226, 307, 330, 352, 382, 406, 410, 422, 454, 468, 525, 539, 610, 629, 646, 680, 691, 710, 739, 775, 785, 824, 833, 860, 907, 921, 926, 945, 955, 978, 989, 1006, 1019, 1050, 1078, 1098, 1117, 1156, 1173, 1182, 1199, 1201, 1216, 1225, 1256, 1277, 1309, 1324, 1336, 1344, 1353, 1368, 1394, 1468, 1479, 1482, 1488, 1489, 1503, 1532, 1569, 1600, 1633, 1652, 3038, 3058, 3070, 3112, 3114, 3133, 3169, 3177, 3179, 3188, 3197, 3207, 3532
Zero-point energy: 151.0 kcal/mol
Entropy at 298.15 K (vibrations below 60 cm^-1 counted as 60): 496.7 J/(mol K)
Rotational constants (GHz): 0.974, 0.223, 0.202

CSC/C=N/CO, C4H9NOS

Vibrational wavenumbers, cm⁻¹: 46, 76, 116, 141, 182, 222, 276, 328, 382, 490, 568, 710, 759, 868, 954, 983, 1000, 1040, 1062, 1106, 1115, 1214, 1249, 1256, 1363, 1375, 1388, 1438, 1458, 1474, 1491, 1527, 1718, 3015, 3028, 3047, 3065, 3066, 3131, 3139, 3151, 3827
Zero-point energy: 82.7 kcal/mol
Entropy at 298.15 K (vibrations below 60 cm^-1 counted as 60): 394.6 J/(mol K)
Rotational constants (GHz): 4.282, 1.028, 0.886

C[C@@H]1CN(CC(C)(C)C)CC[C@@H]2[C@@H](CO)C[C@@H]3CCCC[C@@H]3[C@@H]21, C21H39NO

Vibrational wavenumbers, cm⁻¹: 28, 31, 64, 76, 87, 108, 118, 129, 147, 168, 196, 209, 211, 223, 240, 244, 252, 260, 269, 282, 292, 306, 314, 325, 327, 338, 371, 381, 386, 391, 406, 418, 448, 458, 466, 495, 502, 519, 536, 600, 629, 657, 714, 762, 784, 804, 815, 825, 849, 866, 870, 908, 914, 921, 924, 941, 942, 944, 952, 954, 957, 974, 982, 1005, 1010, 1022, 1050, 1051, 1058, 1067, 1071, 1074, 1079, 1087, 1094, 1108, 1115, 1121, 1150, 1160, 1163, 1170, 1184, 1192, 1214, 1221, 1235, 1247, 1254, 1258, 1274, 1285, 1289, 1294, 1300, 1306, 1324, 1326, 1332, 1337, 1345, 1352, 1354, 1359, 1367, 1370, 1377, 1382, 1387, 1390, 1392, 1394, 1397, 1402, 1406, 1408, 1411, 1417, 1420, 1422, 1427, 1429, 1435, 1483, 1485, 1487, 1487, 1489, 1493, 1494, 1495, 1501, 1505, 1506, 1508, 1512, 1513, 1514, 1515, 1522, 1528, 2919, 2950, 2971, 2979, 2985, 3001, 3007, 3013, 3016, 3017, 3019, 3020, 3021, 3024, 3026, 3027, 3028, 3029, 3035, 3044, 3046, 3048, 3059, 3063, 3072, 3076, 3079, 3090, 3091, 3094, 3094, 3096, 3101, 3102, 3105, 3110, 3117, 3151, 3847
Zero-point energy: 362.7 kcal/mol
Entropy at 298.15 K (vibrations below 60 cm^-1 counted as 60): 659.2 J/(mol K)
Rotational constants (GHz): 0.432, 0.155, 0.134

C=CCC/C(O)=C/[N+](=O)[O-], C6H9NO3

Vibrational wavenumbers, cm⁻¹: 37, 55, 84, 120, 163, 220, 289, 351, 378, 427, 436, 561, 642, 693, 731, 770, 792, 859, 876, 914, 946, 967, 975, 1009, 1021, 1047, 1122, 1196, 1232, 1249, 1317, 1323, 1352, 1372, 1387, 1458, 1475, 1480, 1497, 1584, 1684, 1696, 3049, 3057, 3102, 3115, 3140, 3149, 3240, 3287, 3373
Zero-point energy: 94.8 kcal/mol
Entropy at 298.15 K (vibrations below 60 cm^-1 counted as 60): 417.4 J/(mol K)
Rotational constants (GHz): 2.286, 0.757, 0.713